Calculated positions (Å), displacements from the relaxed shape (Å), forces (meV/Å, ±9) and work on the way back, half of force times distance (meV), distorted molecules. Atoms in the order of the SMILES, hydrogens last

C#CC[C@@H](C=C)N/C=C\C1CC1

atom x y z dx dy dz Fx Fy Fz work
C1 0.633 -2.751 -1.673 -0.004 0.007 -0.011 403 -369 92 3
C2 -0.203 -1.899 -1.906 -0.007 0.019 -0.017 1058 -1484 540 22
C3 -1.188 -0.872 -2.095 -0.008 -0.012 0.019 513 1029 -1330 21
C4 -0.791 0.422 -1.377 0.026 -0.007 -0.010 -1797 -203 983 28
C5 -1.870 1.457 -1.595 -0.007 -0.014 0.030 2441 2752 -2483 65
C6 -1.643 2.617 -2.332 0.000 0.027 -0.020 -1217 -2995 2225 63
N7 -0.735 0.115 0.054 0.010 -0.011 -0.002 -7 -219 -114 -1
C8 -0.297 1.093 0.927 0.027 -0.046 0.016 -2505 3015 -3629 132
C9 0.336 0.956 2.029 -0.026 0.014 -0.018 2323 -1425 3600 73
C10 0.803 -0.389 2.511 -0.010 0.008 0.011 527 1015 -847 3
C11 1.747 -1.153 1.614 -0.016 0.044 -0.023 -127 -1747 22 38
C12 2.246 -0.575 2.877 0.008 0.015 -0.051 -562 -2348 2563 85
H13 1.391 -3.528 -1.472 0.025 -0.020 0.005 -1018 1058 -305 24
H14 -2.160 -1.173 -1.775 0.002 0.025 0.004 -700 -342 300 4
H15 -1.234 -0.654 -3.180 0.014 -0.011 0.000 -160 -29 504 1
H16 0.153 0.735 -1.749 0.008 -0.054 0.006 906 563 -473 13
H17 -2.819 1.288 -1.200 0.027 0.033 0.019 -1380 -489 669 20
H18 -0.685 2.832 -2.690 -0.024 0.013 0.016 1241 270 -573 18
H19 -2.423 3.322 -2.495 0.010 0.020 0.003 -445 374 -100 -1
H20 -0.277 -0.763 0.219 -0.008 -0.014 -0.017 163 -384 100 -1
H21 -0.620 2.143 0.625 0.016 0.010 0.006 424 -1453 259 3
H22 0.591 1.797 2.655 0.029 -0.002 -0.022 -206 200 -108 2
H23 0.104 -0.965 3.058 0.020 0.022 0.014 -544 -525 396 8
H24 1.637 -2.259 1.602 0.000 0.010 0.007 121 975 -200 -4
H25 2.109 -0.704 0.710 0.012 0.033 -0.009 -168 113 -315 -2
H26 2.461 -1.281 3.760 0.023 -0.028 0.005 -346 1136 -1580 24
H27 2.870 0.248 2.862 -0.018 -0.021 0.003 1065 1515 -195 26

Sum of the work: 665 meV. Energy above the relaxed shape: 669 meV

CC(C)C(=N)CC(F)F

atom x y z dx dy dz Fx Fy Fz work
C1 -1.387 1.343 -0.336 0.014 -0.099 0.030 -978 3430 -911 190
C2 -0.084 0.879 0.303 0.040 -0.016 0.022 -384 43 -356 12
C3 0.087 1.455 1.702 0.041 0.004 0.017 -3541 -1359 -258 78
C4 -0.123 -0.640 0.196 0.016 -0.023 -0.040 1363 7309 -5189 -31
N5 -0.244 -1.371 1.090 0.030 0.037 -0.136 -1651 -6084 11096 892
C6 0.068 -1.236 -1.129 0.007 0.023 -0.010 516 259 -2095 -15
C7 1.454 -1.844 -1.191 0.014 0.016 -0.001 1069 226 -116 -9
F8 1.643 -2.424 -2.402 0.015 0.039 -0.009 -45 -97 88 3
F9 2.426 -0.806 -1.140 0.048 0.067 -0.048 -1180 -1240 340 78
H10 -1.580 0.950 -1.364 -0.040 -0.116 0.014 464 409 712 28
H11 -1.355 2.559 -0.402 0.004 0.030 0.013 -125 -2797 -114 43
H12 -2.340 1.156 0.207 -0.068 -0.003 -0.018 947 -245 172 33
H13 0.765 1.258 -0.283 0.037 0.051 0.047 -272 -243 -185 16
H14 0.102 2.499 1.655 -0.018 -0.038 0.007 245 1622 -105 33
H15 0.905 1.080 2.183 -0.040 0.014 0.019 2387 -810 1122 43
H16 -0.795 1.202 2.369 0.018 -0.004 0.057 772 199 -794 16
H17 -0.354 -0.952 2.147 0.005 -0.064 0.050 434 -867 -3485 58
H18 -0.653 -2.020 -1.283 0.008 0.041 -0.026 -170 -434 29 10
H19 -0.060 -0.520 -1.985 -0.027 0.024 -0.050 404 -565 826 33
H20 1.682 -2.622 -0.398 0.050 -0.038 0.004 -253 1243 -777 31

Sum of the work: 1542 meV. Energy above the relaxed shape: 1507 meV

CC(=O)O/C=C\C=C/CF

atom x y z dx dy dz Fx Fy Fz work
C1 -3.145 0.599 2.192 -0.028 0.124 0.048 13595 -14302 -13367 1398
C2 -2.111 1.364 1.542 -0.092 0.030 -0.061 2846 1961 662 122
O3 -1.846 2.533 1.694 0.040 0.021 -0.081 -1504 646 49 25
O4 -1.150 0.604 0.976 0.005 0.028 0.113 798 -753 -1238 78
C5 -0.032 1.271 0.368 0.041 0.050 0.059 -438 -1923 -588 74
C6 0.803 0.439 -0.419 -0.015 -0.096 -0.005 -2057 4083 2279 186
C7 0.706 -0.960 -0.631 -0.033 -0.067 0.025 1936 694 -1844 78
C8 1.527 -1.665 -1.439 -0.061 -0.045 -0.040 1768 3882 211 145
C9 2.752 -0.983 -2.144 -0.017 0.119 -0.004 -1071 -12037 -2223 703
F10 3.957 -1.875 -1.659 0.047 -0.083 0.076 -2013 2041 -680 158
H11 -3.741 0.934 2.629 0.081 -0.160 -0.058 -15573 10004 11803 1773
H12 -3.771 -0.125 1.324 -0.155 -0.082 -0.004 1924 2061 2236 238
H13 -2.600 -0.216 2.779 0.094 0.062 -0.026 -782 1122 -660 -7
H14 -0.052 2.389 0.581 -0.033 0.109 0.074 472 -1859 -630 132
H15 1.514 1.101 -0.876 -0.125 -0.008 -0.059 702 -453 -349 32
H16 -0.098 -1.466 -0.279 -0.007 -0.060 -0.091 -2249 -1245 1509 23
H17 1.393 -2.692 -1.447 -0.025 -0.007 0.043 160 -1760 -702 11
H18 2.750 -1.350 -3.272 0.085 -0.078 -0.060 -54 1347 2250 122
H19 3.003 -0.078 -2.008 0.055 -0.034 -0.042 1539 6489 1279 95

Sum of the work: 5389 meV. Energy above the relaxed shape: 4920 meV

[SiH3][C@@H]1CCN=N1

atom x y z dx dy dz Fx Fy Fz work
Si1 1.283 0.404 1.387 0.000 0.000 0.000 181 -11 -371 0
C2 -0.206 -0.505 0.665 0.000 0.000 0.000 -1416 -13 1728 0
C3 -0.410 -0.786 -0.728 -0.307 -0.001 0.112 9525 -926 -3842 1677
C4 -0.926 0.367 -1.409 0.000 0.000 0.000 -2264 889 -190 0
N5 -1.770 0.842 -0.280 0.000 0.000 0.000 -978 1173 440 0
N6 -1.392 0.379 0.805 0.000 0.000 0.000 -814 999 1095 0
H7 2.460 -0.481 1.287 0.000 0.000 0.000 -28 1 20 0
H8 1.521 1.617 0.579 0.000 0.000 0.000 -6 5 10 0
H9 1.050 0.770 2.793 0.000 0.000 0.000 -92 -46 -22 0
H10 -0.394 -1.395 1.266 0.000 0.000 0.000 22 87 285 0
H11 -0.550 -1.746 -1.087 0.000 0.000 0.000 -1387 -1725 -246 0
H12 0.920 -0.782 -1.212 0.000 0.000 0.000 -3051 -277 962 0
H13 -1.577 0.098 -2.236 0.000 0.000 0.000 -68 200 -82 0
H14 -0.317 1.218 -1.718 0.000 0.000 0.000 376 -355 215 0

Sum of the work: 1677 meV. Energy above the relaxed shape: 2089 meV